Car of single atoms of Mg and O, Mg13O13, computed

Start (Å):
O (-6.86, -0.03, -0.00); Mg (-4.93, -0.10, -0.01); O (-2.77, 0.08, -0.10); Mg (-0.85, 0.07, 0.06); O (1.20, -0.07, 0.13); Mg (3.28, -0.11, 0.11); O (5.31, 0.07, -0.04); Mg (6.93, 0.47, 0.04); O (6.94, 2.35, 0.10); Mg (5.20, 2.85, -0.04); O (3.35, 2.97, -0.02); Mg (2.40, 4.85, -0.02); O (0.83, 5.55, 0.04); Mg (-1.19, 5.62, -0.00); O (-2.83, 5.18, -0.08); Mg (-3.98, 3.27, -0.02); O (-5.64, 2.74, -0.04); Mg (-6.88, 2.06, 0.10); O (-2.18, -2.11, -0.14); Mg (-6.18, -1.96, 0.05); O (-5.12, -3.69, -0.16); Mg (-3.14, -3.78, -0.06); O (6.16, -2.05, -0.00); Mg (2.26, -2.23, 0.09); O (3.23, -3.74, -0.02); Mg (5.16, -3.90, 0.07)

Relaxed: Mg13O13
Energy released: 2688 kJ/mol, ±2%

---

Ladder of single atoms of C and Mg, C8Mg8

Start (Å):
Mg (-0.14, -0.01, -0.08); Mg (0.09, 1.82, 0.15); Mg (0.01, 3.70, -0.02); Mg (0.04, 5.42, 0.02); Mg (-0.01, 7.20, 0.06); Mg (-0.02, 8.96, 0.01); Mg (0.02, 10.91, 0.11); C (3.65, -0.04, 0.02); C (3.83, 1.79, -0.04); C (3.83, 3.53, -0.05); C (3.74, 5.28, 0.01); C (3.73, 7.18, 0.05); C (3.76, 9.07, 0.00); C (3.85, 10.79, 0.02); Mg (1.78, 5.64, 0.07); C (1.94, 9.12, -0.02)

Relaxed: C8Mg8
Energy released: 53.8 eV, ±2%

Relaxed positions (Å):
Mg -0.74 -2.71 -0.14
Mg 0.74 -0.01 -0.07
Mg 1.78 2.79 -0.01
Mg -0.17 5.12 0.01
Mg -0.01 8.00 0.05
Mg -0.22 10.83 0.05
Mg 1.17 13.31 0.06
C 2.84 0.58 -0.02
C 3.69 1.50 0.00
C 4.19 2.78 0.03
C 4.17 4.03 0.05
C 2.48 7.69 0.07
C 2.43 8.93 0.07
C 2.41 10.30 0.07
Mg 2.89 5.66 0.05
C 2.44 11.55 0.07

Heated to 2200 K, 1.5 ps at each temperature: C8Mg4, Mg2 and 2 Mg